# Torsional profiles (computed, gas phase, the rest relaxed at each angle, atoms numbered as in the SMILES, hydrogens last, ±0.4 kJ/mol)

## O=C1C[C@@H](C2CCC2)C(=O)N1

C3-C4-C5-C6 angle (degrees): torsional energy (kJ/mol)
0: 14
30: 5
60: 1
90: 14
120: 17
150: 6
180: 1
210: 11
240: 16
270: 4
300: 1
330: 10

## O=C1NC(=O)[C@@H](C2CCC2)[C@@H]1c1ccco1

C6-C11-C12-C13 angle (degrees): torsional energy (kJ/mol)
0: 8
30: 12
60: 14
90: 4
120: 1
150: 2
180: 5
210: 2
240: 1
270: 4
300: 5
330: 5

## CC=C=Cc1ccc(C#N)cc1

C3-C4-C5-C6 angle (degrees): torsional energy (kJ/mol)
0: 0
30: 4
60: 14
90: 20
120: 14
150: 4
180: 0
210: 4
240: 14
270: 20
300: 14
330: 4

## O=C[C@@H]1C=COC1

O1-C2-C3-C4 angle (degrees): torsional energy (kJ/mol)
0: 8
30: 12
60: 10
90: 4
120: 0
150: 2
180: 6
210: 4
240: 1
270: 3
300: 8
330: 8

## O[C@@H](Br)CCl

O1-C2-C4-Cl5 angle (degrees): torsional energy (kJ/mol)
0: 22
30: 14
60: 3
90: 12
120: 23
150: 13
180: 9
210: 27
240: 36
270: 17
300: 0
330: 8